# Geometry (computed, gas phase, Å, at the energy minimum)

## N[C@H]1CN[C@@H]([C@H](O)S(N)(=O)=O)O1, C4H11N3O4S

Rotational constants (GHz): 1.951, 0.499, 0.481

23
C4H11N3O4S
N -0.9598 -0.7046 0.4709
H -0.7821 -2.7166 1.1646
N -0.0191 2.3804 -2.8255
O -1.6421 0.5835 -2.1585
C 0.3274 -0.6625 -0.2096
N 0.5970 -0.2977 3.0142
H -1.5156 -1.5719 2.3194
S -0.2474 0.8254 -2.3869
H -0.8182 2.9697 -2.6511
H 0.3544 2.4484 -3.7599
H 0.1513 0.5352 2.6512
H -1.7081 -0.9273 -0.1721
H 1.5394 -0.0420 3.2753
C 0.6222 -1.3192 2.0147
H 1.1751 -2.1706 2.4029
H 1.6151 0.9179 -0.9493
O 1.2856 -0.9280 0.7916
H 0.4260 -1.4064 -1.0088
H -0.7186 1.2840 0.4922
C -0.7725 -1.6880 1.5366
O 0.0348 1.7250 0.0616
C 0.5550 0.7468 -0.7731
O 0.5001 0.0183 -3.3003

## COC(=O)c1c(N)cccc1N(C)C, C10H14N2O2

Rotational constants (GHz): 0.822, 0.747, 0.429

28
C10H14N2O2
O 1.5053 0.2728 -1.3959
C 0.4168 -2.2013 -0.3388
C -1.6238 1.1950 2.2823
H 3.2239 -0.0637 -2.3825
C -0.4944 0.6573 -0.2043
H -0.0898 -3.1024 0.0265
C -1.9828 1.9676 1.1979
H -2.0550 1.4056 3.2514
H 0.3177 -2.5268 2.4448
H -1.6345 2.1474 -2.0336
C -0.7510 0.1208 2.1482
C -1.4310 1.7028 -0.0624
H -0.5426 -0.5008 3.0034
N -1.7437 2.5399 -1.1133
H -2.5655 3.1000 -0.9789
H 1.9021 -2.6390 1.6654
H -2.6797 2.7872 1.3071
H 1.7638 -0.5983 -3.2638
H 2.1533 1.1258 -3.1760
C 2.2000 0.1804 -2.6424
C -0.1913 -0.1786 0.9033
N 0.6511 -1.2759 0.7551
H 1.5170 -1.2304 2.6543
H -0.2181 -1.7576 -1.0994
H 1.3593 -2.4968 -0.8016
C 0.2019 0.5572 -1.5072
O -0.3177 0.7608 -2.5872
C 1.1087 -1.9489 1.9477

## OC(O)(CC1CC1)C(F)(F)F, C6H9F3O2

Rotational constants (GHz): 2.154, 0.665, 0.652

20
C6H9F3O2
H -0.4101 -2.6429 1.4470
C -0.1066 0.6602 0.3005
F 1.1153 1.3102 -3.1251
H 0.8554 0.8324 0.7848
H -1.5469 -1.0185 2.9849
C -0.6826 -0.6740 2.4395
H -0.7003 1.5686 0.3900
C -0.0017 -1.6463 1.5177
C 0.9812 1.5113 -1.8111
C 0.1374 0.3948 -1.1779
O 0.8633 -0.7724 -1.4122
H -0.0569 0.0279 2.9706
H 1.0751 -1.5855 1.4470
H -0.9649 0.0758 -2.7156
C -0.8112 -0.4959 0.9585
O -1.1107 0.3633 -1.8089
H -1.7686 -0.7510 0.5270
F 0.3996 2.6990 -1.6414
F 2.1995 1.5773 -1.2790
H 0.5337 -1.4343 -0.7962

## CN(C)[N@]1C[C@H]1CO, C5H12N2O

Rotational constants (GHz): 3.907, 1.281, 1.161

20
C5H12N2O
C 0.7332 0.8953 0.7232
H 2.0091 -1.1762 0.7022
N -1.1050 0.0663 -0.5839
H 0.3738 1.8322 0.3159
H -1.6344 -1.9807 -0.7689
C -2.0701 -1.0173 -0.4782
H -0.1333 -0.8034 -2.2588
H -1.4125 0.3872 -2.6115
C -0.1874 0.1906 1.6349
H -1.1410 0.6620 1.8244
N 0.0155 -0.2973 0.2587
H 0.2075 -0.4589 2.4012
H -2.4246 -1.0866 0.5481
C -0.5905 0.1421 -1.9424
H 2.6631 0.9580 -0.1753
H 0.1556 0.9320 -2.0041
H 2.6488 1.4091 1.5336
C 2.2269 0.7215 0.8016
H -2.9152 -0.7923 -1.1252
O 2.5804 -0.5836 1.2045

## CN(C)[N@]1C[C@@H]1CO, C5H12N2O

Rotational constants (GHz): 2.940, 1.710, 1.492

20
C5H12N2O
H 1.0435 2.8775 -0.6857
H -1.8481 -0.9652 1.3458
C 0.1190 0.9073 1.5754
C 1.0864 1.1139 0.4832
H -2.0621 -1.9713 -0.0933
C 0.6871 1.8511 -0.7756
H 1.2075 1.4043 -1.6313
H -0.9953 0.9867 -0.9185
H -0.4209 -1.9024 -1.8555
O -0.7001 1.9087 -1.0023
C -1.3289 -1.5558 0.5948
H 1.0105 -0.8786 -1.6746
H 0.8386 -2.3277 -0.6644
H 2.1341 1.2227 0.7347
H -0.7893 -2.3696 1.0914
H 0.4344 0.9089 2.6076
H -0.8898 1.2422 1.3753
N -0.4176 -0.7016 -0.1561
C 0.2981 -1.5042 -1.1425
N 0.5929 -0.2471 0.7915

## C=C[C@H](CO)CC(C)=O, C7H12O2

Rotational constants (GHz): 2.382, 1.031, 0.854

21
C7H12O2
C -0.0048 -0.9311 1.5335
H 0.0766 2.2613 -1.3417
C -0.5870 -0.8284 2.9165
H 0.7846 0.9768 1.1566
O 0.4468 -1.9736 1.1078
H 1.0352 -0.6241 -0.8713
C 0.2615 0.1396 -0.7678
H 2.5697 0.6883 -2.1718
H -0.3499 -1.7186 3.4900
C 0.7381 1.4028 -1.4178
C -1.0075 -0.3392 -1.4763
H -1.7196 0.4856 -1.5383
H -0.2226 0.0632 3.4258
H -0.7567 -0.6382 -2.4977
H 2.1824 2.4592 -2.5320
C 0.0017 0.3472 0.7212
H -1.6700 -0.7323 2.8257
C 1.8895 1.5246 -2.0762
H -0.9413 0.8743 0.8888
H -1.0426 -2.0620 -0.5854
O -1.6840 -1.3757 -0.7898